## Bond lengths and angles (calculated, gas phase, atoms numbered as in the SMILES, hydrogens last)

### CS(=O)(=O)CCOc1c[nH]c(CN[C@H]2CCCN[C@@H]3OCC[C@@H]23)n1

bond: length (Å)
C1-S2: 1.767
S2=O3: 1.434
S2=O4: 1.436
S2-C5: 1.772
C5-C6: 1.523
C6-O7: 1.423
O7-C8: 1.352
C8:C9: 1.369
C9:N10: 1.382
N10:C11: 1.346
C11-C12: 1.491
C12-N13: 1.456
N13-C14: 1.464
C14-C15: 1.543
C15-C16: 1.531
C16-C17: 1.534
C17-N18: 1.462
N18-C19: 1.447
C19-O20: 1.415
O20-C21: 1.435
C21-C22: 1.524
C22-C23: 1.521
C11:N24: 1.323
N24:C8: 1.367
C23-C14: 1.521
C23-C19: 1.525
C1-H25: 1.086
C1-H26: 1.088
C1-H27: 1.086
C5-H28: 1.089
C5-H29: 1.088
C6-H30: 1.088
C6-H31: 1.085
C9-H32: 1.072
N10-H33: 1.005
C12-H34: 1.095
C12-H35: 1.094
N13-H36: 1.014
C14-H37: 1.095
C15-H38: 1.092
C15-H39: 1.091
C16-H40: 1.091
C16-H41: 1.093
C17-H42: 1.098
C17-H43: 1.090
N18-H44: 1.011
C19-H45: 1.105
C21-H46: 1.088
C21-H47: 1.092
C22-H48: 1.089
C22-H49: 1.090
C23-H50: 1.093

angle: value (degrees)
C1-S2-O3: 107.8
C1-S2-O4: 108.2
C1-S2-C5: 103.7
O3-S2-O4: 120.0
O3-S2-C5: 108.0
O4-S2-C5: 108.0
S2-C5-C6: 112.4
C5-C6-O7: 110.6
C6-O7-C8: 114.8
O7-C8-C9: 125.4
O7-C8-N24: 123.0
C9-C8-N24: 111.6
C8-C9-N10: 103.9
C9-N10-C11: 108.1

### C[Si](C)(CC#N)c1[nH]nnc1Nc1ccccc1C(N)=O

bond: length (Å)
C1-Si2: 1.853
Si2-C3: 1.859
Si2-C4: 1.905
C4-C5: 1.451
C5#N6: 1.159
Si2-C7: 1.856
C7:N8: 1.368
N8:N9: 1.325
N9:N10: 1.308
N10:C11: 1.359
C11-N12: 1.381
N12-C13: 1.378
C13:C14: 1.405
C14:C15: 1.382
C15:C16: 1.395
C16:C17: 1.381
C17:C18: 1.401
C18-C19: 1.483
C19-N20: 1.361
C19=O21: 1.231
C11:C7: 1.391
C18:C13: 1.416
C1-H22: 1.092
C1-H23: 1.090
C1-H24: 1.090
C3-H25: 1.091
C3-H26: 1.090
C3-H27: 1.091
C4-H28: 1.091
C4-H29: 1.090
N8-H30: 1.010
N12-H31: 1.012
C14-H32: 1.077
C15-H33: 1.081
C16-H34: 1.080
C17-H35: 1.081
N20-H36: 1.004
N20-H37: 1.002

angle: value (degrees)
C1-Si2-C3: 112.3
C1-Si2-C4: 108.9
C1-Si2-C7: 111.6
C3-Si2-C4: 107.1
C3-Si2-C7: 109.7
C4-Si2-C7: 106.9
Si2-C4-C5: 108.3
C4-C5-N6: 173.3
Si2-C7-N8: 124.7
Si2-C7-C11: 133.7
N8-C7-C11: 101.3
C7-N8-N9: 112.9
N8-N9-N10: 107.4
N9-N10-C11: 108.4

### C[C@H]1CCN[C@H]2[C@H]1C[C@@H]2S(C)(=O)=O

bond: length (Å)
C1-C2: 1.522
C2-C3: 1.548
C3-C4: 1.537
C4-N5: 1.477
N5-C6: 1.439
C6-C7: 1.519
C7-C8: 1.548
C8-C9: 1.558
C9-S10: 1.767
S10-C11: 1.766
S10=O12: 1.436
S10=O13: 1.436
C7-C2: 1.516
C9-C6: 1.538
C1-H14: 1.090
C1-H15: 1.090
C1-H16: 1.089
C2-H17: 1.093
C3-H18: 1.092
C3-H19: 1.092
C4-H20: 1.099
C4-H21: 1.089
N5-H22: 1.013
C6-H23: 1.100
C7-H24: 1.094
C8-H25: 1.089
C8-H26: 1.087
C9-H27: 1.089
C11-H28: 1.087
C11-H29: 1.087
C11-H30: 1.086

angle: value (degrees)
C1-C2-C3: 113.2
C1-C2-C7: 114.4
C3-C2-C7: 103.0
C2-C3-C4: 115.1
C3-C4-N5: 112.4
C4-N5-C6: 104.9
N5-C6-C7: 111.8
N5-C6-C9: 126.9
C7-C6-C9: 87.0
C6-C7-C8: 87.8
C6-C7-C2: 112.6
C8-C7-C2: 132.8
C7-C8-C9: 85.3
C8-C9-S10: 119.9

### C[C@H]1CCN[C@H]2[C@@H]1C[C@H]2S(C)(=O)=O

bond: length (Å)
C1-C2: 1.527
C2-C3: 1.532
C3-C4: 1.525
C4-N5: 1.460
N5-C6: 1.454
C6-C7: 1.561
C7-C8: 1.546
C8-C9: 1.543
C9-S10: 1.775
S10-C11: 1.764
S10=O12: 1.440
S10=O13: 1.434
C7-C2: 1.523
C9-C6: 1.550
C1-H14: 1.090
C1-H15: 1.090
C1-H16: 1.091
C2-H17: 1.094
C3-H18: 1.093
C3-H19: 1.092
C4-H20: 1.092
C4-H21: 1.089
N5-H22: 1.014
C6-H23: 1.091
C7-H24: 1.093
C8-H25: 1.086
C8-H26: 1.089
C9-H27: 1.089
C11-H28: 1.087
C11-H29: 1.088
C11-H30: 1.087

angle: value (degrees)
C1-C2-C3: 111.1
C1-C2-C7: 110.1
C3-C2-C7: 110.8
C2-C3-C4: 111.7
C3-C4-N5: 112.2
C4-N5-C6: 112.2
N5-C6-C7: 115.3
N5-C6-C9: 113.2
C7-C6-C9: 86.3
C6-C7-C8: 88.6
C6-C7-C2: 118.1
C8-C7-C2: 121.6
C7-C8-C9: 87.1
C8-C9-S10: 116.5

### C=CO[C@H](/C=C/COC)OC(F)(F)F

bond: length (Å)
C1=C2: 1.327
C2-O3: 1.372
O3-C4: 1.394
C4-C5: 1.497
C5=C6: 1.329
C6-C7: 1.491
C7-O8: 1.403
O8-C9: 1.409
C4-O10: 1.439
O10-C11: 1.345
C11-F12: 1.339
C11-F13: 1.331
C11-F14: 1.321
C1-H15: 1.079
C1-H16: 1.077
C2-H17: 1.081
C4-H18: 1.089
C5-H19: 1.081
C6-H20: 1.083
C7-H21: 1.099
C7-H22: 1.099
C9-H23: 1.094
C9-H24: 1.094
C9-H25: 1.086

angle: value (degrees)
C1-C2-O3: 120.6
C2-O3-C4: 116.0
O3-C4-C5: 114.9
O3-C4-O10: 111.1
C5-C4-O10: 106.1
C4-C5-C6: 123.0
C5-C6-C7: 123.8
C6-C7-O8: 110.6
C7-O8-C9: 111.5
C4-O10-C11: 116.0
O10-C11-F12: 111.9
O10-C11-F13: 113.2
O10-C11-F14: 108.0
F12-C11-F13: 106.7

### ClCc1ccc(Cl)[nH]1

bond: length (Å)
Cl1-C2: 1.803
C2-C3: 1.475
C3:C4: 1.373
C4:C5: 1.423
C5:C6: 1.369
C6-Cl7: 1.705
C6:N8: 1.364
N8:C3: 1.373
C2-H9: 1.086
C2-H10: 1.084
C4-H11: 1.076
C5-H12: 1.075
N8-H13: 1.004

angle: value (degrees)
Cl1-C2-C3: 111.9
C2-C3-C4: 130.3
C2-C3-N8: 122.0
C4-C3-N8: 107.7
C3-C4-C5: 108.0
C4-C5-C6: 106.2
C5-C6-Cl7: 130.4
C5-C6-N8: 109.3
Cl7-C6-N8: 120.3
C6-N8-C3: 108.9